Calculated conformers (isolated molecules, atoms numbered as in the SMILES, hydrogens last, machine-learned potential, ±0.4 kJ/mol)

N#C[C@H]1CCS[C@H]2NCN[C@@H]2[C@@H](CC(=O)Nc2ccccc2)C1

| conformer | shape | relative energy (kJ/mol) |
| --- | --- | --- |
| 1 | C11-C12-C13-C14 -171°; C12-C13-C14-O15 21°; C13-C14-N16-C17 -176°; C14-N16-C17-C18 0° | 0.0 |
| 2 | C11-C12-C13-C14 -75°; C12-C13-C14-O15 -34°; C13-C14-N16-C17 180°; C14-N16-C17-C18 -9° | 0.0 |
| 3 | C11-C12-C13-C14 -75°; C12-C13-C14-O15 -37°; C13-C14-N16-C17 -178°; C14-N16-C17-C18 -19° | 0.2 |
| 4 | C11-C12-C13-C14 176°; C12-C13-C14-O15 62°; C13-C14-N16-C17 177°; C14-N16-C17-C18 8° | 0.6 |
| 5 | C11-C12-C13-C14 56°; C12-C13-C14-O15 -77°; C13-C14-N16-C17 -178°; C14-N16-C17-C18 -174° | 7.5 |

CC(C)(C)/C=C/C=C/C=C/C#N

| conformer | shape | relative energy (kJ/mol) |
| --- | --- | --- |
| 1 | C1-C2-C5-C6 0°; C5-C6-C7-C8 180°; C7-C8-C9-C10 180° | 0.0 |
| 2 | C1-C2-C5-C6 -121°; C5-C6-C7-C8 -28°; C7-C8-C9-C10 -179° | 13.4 |
| 3 | C1-C2-C5-C6 -121°; C5-C6-C7-C8 -178°; C7-C8-C9-C10 25° | 13.8 |
| 4 | C1-C2-C5-C6 -121°; C5-C6-C7-C8 -32°; C7-C8-C9-C10 -27° | 26.8 |

CC(C)(C)/C=C/C=C/C=C\C#N

| conformer | shape | relative energy (kJ/mol) |
| --- | --- | --- |
| 1 | C1-C2-C5-C6 0°; C5-C6-C7-C8 180°; C7-C8-C9-C10 180° | 0.0 |
| 2 | C1-C2-C5-C6 -122°; C5-C6-C7-C8 26°; C7-C8-C9-C10 180° | 12.8 |
| 3 | C1-C2-C5-C6 0°; C5-C6-C7-C8 179°; C7-C8-C9-C10 -7° | 13.9 |
| 4 | C1-C2-C5-C6 0°; C5-C6-C7-C8 -31°; C7-C8-C9-C10 -19° | 28.7 |

CC(C)(C)/C=C/C=C\C=C/C#N

| conformer | shape | relative energy (kJ/mol) |
| --- | --- | --- |
| 1 | C1-C2-C5-C6 0°; C5-C6-C7-C8 180°; C7-C8-C9-C10 -180° | 0.0 |
| 2 | C1-C2-C5-C6 -1°; C5-C6-C7-C8 -43°; C7-C8-C9-C10 173° | 12.3 |
| 3 | C1-C2-C5-C6 -117°; C5-C6-C7-C8 -171°; C7-C8-C9-C10 46° | 14.4 |
| 4 | C1-C2-C5-C6 -118°; C5-C6-C7-C8 -50°; C7-C8-C9-C10 -47° | 29.9 |

CC(C)(C)/C=C/C=C\C=C\C#N

| conformer | shape | relative energy (kJ/mol) |
| --- | --- | --- |
| 1 | C1-C2-C5-C6 0°; C5-C6-C7-C8 -180°; C7-C8-C9-C10 -180° | 0.0 |
| 2 | C1-C2-C5-C6 -119°; C5-C6-C7-C8 -42°; C7-C8-C9-C10 172° | 12.2 |
| 3 | C1-C2-C5-C6 0°; C5-C6-C7-C8 175°; C7-C8-C9-C10 -37° | 14.5 |
| 4 | C1-C2-C5-C6 2°; C5-C6-C7-C8 -48°; C7-C8-C9-C10 -40° | 32.9 |

N#C[C@H]1CC[C@H](CF)C1=O

| conformer | shape | relative energy (kJ/mol) |
| --- | --- | --- |
| 1 | C5-C6-C7-F8 -55° | 0.0 |
| 2 | C5-C6-C7-F8 -52° | 1.9 |
| 3 | C5-C6-C7-F8 64° | 3.3 |
| 4 | C5-C6-C7-F8 67° | 6.8 |
| 5 | C5-C6-C7-F8 163° | 13.3 |